Electron affinities of radicals (calculated, isolated molecules, 298.15 K, machine-learned potential, ±2 kJ/mol)

radical                  anion                     electron affinity (kJ/mol)
[CH2]C(=O)ON1CCC(SC)CC1  [CH2-]C(=O)ON1CCC(SC)CC1  183